## Proton affinities (calculated, isolated molecules, 298.15 K, machine-learned potential, ±2 kJ/mol)

### CN(C)CNC(=O)OCS

ion formed	atom	proton affinity (kJ/mol)
C[NH+](C)CNC(=O)OCS	N	965.8

### CCc1ccc2ccc(O)cc2n1

ion formed	atom	proton affinity (kJ/mol)
CCc1ccc2ccc(O)cc2[nH+]1	N	978.4
CCc1ccc2ccc([OH2+])cc2n1	O	752.4

### CNC(=O)CC=O

ion formed	atom	proton affinity (kJ/mol)
CNC(=[OH+])CC=O	O	895.3

### CSCNC(=O)CCN

ion formed	atom	proton affinity (kJ/mol)
CSCNC(=O)CC[NH3+]	N	957.8
CSCNC(=[OH+])CCN	O	952.4
C[SH+]CNC(=O)CCN	S	878.6

### CC#CC1CC1c1ccc(C#N)cc1

ion formed	atom	proton affinity (kJ/mol)
CC#CC1CC1c1ccc(C#[NH+])cc1	N	838.3

### C[Si](C)(C)C=NCc1ccc(C#N)cc1

ion formed	atom	proton affinity (kJ/mol)
C[Si](C)(C)C=[NH+]Cc1ccc(C#N)cc1	N	947.8
C[Si](C)(C)C=NCc1ccc(C#[NH+])cc1	N	834.1

### N#CCC(C(=O)O)C(=O)O

ion formed	atom	proton affinity (kJ/mol)
[NH+]#CCC(C(=O)O)C(=O)O	N	816.2
N#CCC(C(=O)O)C(O)=[OH+]	O	809.8